**Computed bond lengths and angles (gas phase, atoms numbered as in the SMILES, hydrogens last)**

**N#CCC(=O)CC(=O)S**

| bond | length (Å) |
| --- | --- |
| N1#C2 | 1.156 |
| C2-C3 | 1.459 |
| C3-C4 | 1.529 |
| C4=O5 | 1.204 |
| C4-C6 | 1.514 |
| C6-C7 | 1.517 |
| C7=O8 | 1.205 |
| C7-S9 | 1.773 |

| angle | value (degrees) |
| --- | --- |
| N1-C2-C3 | 177.0 |
| C2-C3-C4 | 113.2 |
| C3-C4-O5 | 119.8 |
| C3-C4-C6 | 118.2 |
| O5-C4-C6 | 122.0 |
| C4-C6-C7 | 111.7 |
| C6-C7-O8 | 123.2 |
| C6-C7-S9 | 113.1 |
| O8-C7-S9 | 123.7 |

**CO[C@@H]1N[C@@H]1N**

| bond | length (Å) |
| --- | --- |
| C1-O2 | 1.418 |
| O2-C3 | 1.379 |
| C3-N4 | 1.464 |
| N4-C5 | 1.491 |
| C5-N6 | 1.418 |
| C5-C3 | 1.464 |

| angle | value (degrees) |
| --- | --- |
| C1-O2-C3 | 111.5 |
| O2-C3-N4 | 115.6 |
| O2-C3-C5 | 117.3 |
| N4-C3-C5 | 61.2 |
| C3-N4-C5 | 59.4 |
| N4-C5-N6 | 119.4 |
| N4-C5-C3 | 59.4 |
| N6-C5-C3 | 119.7 |

**CO[C@@H]1N[C@H]1N**

| bond | length (Å) |
| --- | --- |
| C1-O2 | 1.417 |
| O2-C3 | 1.377 |
| C3-N4 | 1.462 |
| N4-C5 | 1.474 |
| C5-N6 | 1.433 |
| C5-C3 | 1.463 |

| angle | value (degrees) |
| --- | --- |
| C1-O2-C3 | 111.4 |
| O2-C3-N4 | 116.2 |
| O2-C3-C5 | 118.6 |
| N4-C3-C5 | 60.5 |
| C3-N4-C5 | 59.8 |
| N4-C5-N6 | 116.8 |
| N4-C5-C3 | 59.7 |
| N6-C5-C3 | 117.4 |